Isomers, computed (isolated molecules, 298.15 K)

C14H19NO2S (±0.3 kcal/mol)

{"isomer": "CC(C)[C@@H]1C[C@H]1S(=O)(=O)c1ccnc2c1CCC2", "delta_h_relative_to_the_lowest_isomer_listed_kcal_per_mol": 0.0}
{"isomer": "CC(C)[C@@H]1C[C@@H]1S(=O)(=O)c1ccnc2c1CCC2", "delta_h_relative_to_the_lowest_isomer_listed_kcal_per_mol": 2.2}

C4H8F3NO2S (±0.2 kcal/mol)

{"isomer": "C[S@@](=O)C[C@@](N)(O)C(F)(F)F", "delta_h_relative_to_the_lowest_isomer_listed_kcal_per_mol": 0.0}
{"isomer": "C[S@@](=O)C[C@](N)(O)C(F)(F)F", "delta_h_relative_to_the_lowest_isomer_listed_kcal_per_mol": 0.8}

C11H17N3 (±0.6 kcal/mol)

{"isomer": "c1ccc(NCN2CCCCC2)nc1", "delta_h_relative_to_the_lowest_isomer_listed_kcal_per_mol": 0.0}
{"isomer": "NCN1CCN(c2ccccc2)CC1", "delta_h_relative_to_the_lowest_isomer_listed_kcal_per_mol": 11.2}
{"isomer": "CC(C)(C)[C@@H]1CCc2nnncc2C1", "delta_h_relative_to_the_lowest_isomer_listed_kcal_per_mol": 27.5}
{"isomer": "CN(C)[C@@H]1CCCCc2ccnnc21", "delta_h_relative_to_the_lowest_isomer_listed_kcal_per_mol": 30.3}